Computed positions (bohr), a relaxed molecule. Atoms in the order of the SMILES, hydrogens last

CC(C)[C@H](O)/C=C/c1cccs1

Double bond: C6=C7
Aromatic bonds: C8:C9, C8:S12, C9:C10, C10:C11, C11:S12

atom x y z
C1 2.978 4.299 0.239
C2 4.396 1.893 0.930
C3 5.643 0.715 -1.382
C4 2.650 0.043 2.304
O5 4.219 -1.950 3.227
C6 0.578 -0.996 0.690
C7 -1.873 -0.556 1.138
C8 -3.987 -1.483 -0.345
C9 -6.503 -1.042 0.112
C10 -8.124 -2.204 -1.681
C11 -6.813 -3.510 -3.479
S12 -3.615 -3.336 -3.001
H13 1.481 3.902 -1.121
H14 2.118 5.174 1.895
H15 4.260 5.670 -0.610
H16 5.871 2.358 2.298
H17 4.262 0.378 -2.875
H18 7.073 1.989 -2.141
H19 6.547 -1.069 -0.909
H20 1.794 1.050 3.900
H21 3.140 -3.202 3.970
H22 1.150 -2.173 -0.890
H23 -2.395 0.612 2.742
H24 -7.148 0.082 1.688
H25 -10.157 -2.076 -1.646
H26 -7.548 -4.566 -5.055